Computed enthalpies of isomers (isolated molecules, 298.15 K)

C9H12N2 (±0.2 kcal/mol)

| isomer | relative enthalpy (kcal/mol) |
| --- | --- |
| NC[N@]1C[C@H]1c1ccccc1 | 0.0 |
| NC[N@]1C[C@@H]1c1ccccc1 | 3.0 |

C12H18O (±0.2 kcal/mol)

| isomer | relative enthalpy (kcal/mol) |
| --- | --- |
| C=CO[C@H](C#CC)/C=C/C(C)(C)C | 0.0 |
| C=CO[C@H](C#CC)/C=C\C(C)(C)C | 4.3 |

C12H16O4 (±0.7 kcal/mol)

| isomer | relative enthalpy (kcal/mol) |
| --- | --- |
| Cc1ccc(COC(=O)OCCCO)cc1 | 0.0 |
| COC(=O)[C@H](O)[C@@H](O)CCc1ccccc1 | 0.3 |
| O=C(CCCO)C[C@H](O)Oc1ccccc1 | 11.1 |
| COCCC(=O)[C@H](O)c1ccc(OC)cc1 | 30.2 |
| COC(COc1ccccc1)(OC)C(C)=O | 35.0 |